# Calculated conformers (gas phase, atoms numbered as in the SMILES, hydrogens last, ±0.1 kcal/mol)

## CCO/C=C\B(O)O

conformer: shape | energy above the lowest (kcal/mol)
- 1: C1-C2-O3-C4 -77°; C2-O3-C4-C5 166°; C4-C5-B6-O7 -180°; C5-B6-O7-H16 -180°; C5-B6-O8-H17 1° | 0.00
- 2: C1-C2-O3-C4 -78°; C2-O3-C4-C5 166°; C4-C5-B6-O7 -179°; C5-B6-O7-H16 0°; C5-B6-O8-H17 1° | 2.35
- 3: C1-C2-O3-C4 -80°; C2-O3-C4-C5 170°; C4-C5-B6-O7 178°; C5-B6-O7-H16 0°; C5-B6-O8-H17 -180° | 5.25

## CCO/C=C\C(C)C

- 1: C1-C2-O3-C4 177°; C2-O3-C4-C5 168°; C4-C5-C6-C7 -116° | 0.00
- 2: C1-C2-O3-C4 75°; C2-O3-C4-C5 -160°; C4-C5-C6-C7 126° | 0.20
- 3: C1-C2-O3-C4 -76°; C2-O3-C4-C5 159°; C4-C5-C6-C7 117° | 0.21
- 4: C1-C2-O3-C4 -75°; C2-O3-C4-C5 167°; C4-C5-C6-C7 103° | 0.28
- 5: C1-C2-O3-C4 -180°; C2-O3-C4-C5 177°; C4-C5-C6-C7 -62° | 1.47

## CCO/C=C/C1CCC1

- 1: C1-C2-O3-C4 -179°; C2-O3-C4-C5 0°; C4-C5-C6-C7 -127° | 0.00
- 2: C1-C2-O3-C4 80°; C2-O3-C4-C5 0°; C4-C5-C6-C7 128° | 1.40
- 3: C1-C2-O3-C4 80°; C2-O3-C4-C5 0°; C4-C5-C6-C7 -52° | 3.89
- 4: C1-C2-O3-C4 -180°; C2-O3-C4-C5 0°; C4-C5-C6-C7 51° | 4.47
- 5: C1-C2-O3-C4 179°; C2-O3-C4-C5 168°; C4-C5-C6-C7 53° | 4.53

## CCO/C=C/CCl

- 1: C1-C2-O3-C4 -180°; C2-O3-C4-C5 3°; C4-C5-C6-Cl7 114° | 0.00
- 2: C1-C2-O3-C4 78°; C2-O3-C4-C5 3°; C4-C5-C6-Cl7 112° | 1.20
- 3: C1-C2-O3-C4 -180°; C2-O3-C4-C5 0°; C4-C5-C6-Cl7 -1° | 1.91
- 4: C1-C2-O3-C4 177°; C2-O3-C4-C5 169°; C4-C5-C6-Cl7 112° | 2.14
- 5: C1-C2-O3-C4 -76°; C2-O3-C4-C5 161°; C4-C5-C6-Cl7 112° | 2.29